Computed electron affinities of radicals (gas phase, 298.15 K, ±0.6 kcal/mol)

radical                      anion                         electron affinity (kcal/mol)
CCC([NH])NC(=O)c1ccccc1      CCC([NH-])NC(=O)c1ccccc1      37.4
CCC(N)[N]C(=O)c1ccccc1       CCC(N)[N-]C(=O)c1ccccc1       70.7
N#Cc1ccc(C(F)(F)F)cc1[O]     N#Cc1ccc(C(F)(F)F)cc1[O-]     81.1
[CH2]C(=O)NCC(=O)CC(O)N(C)C  [CH2-]C(=O)NCC(=O)CC(O)N(C)C  49.5
CC(=O)[N]CC(=O)CC(O)N(C)C    CC(=O)[N-]CC(=O)CC(O)N(C)C    75.7
CC(=O)NCC(=O)[CH]C(O)N(C)C   CC(=O)NCC(=O)[CH-]C(O)N(C)C   65.9
CC(=O)NCC(=O)CC([O])N(C)C    CC(=O)NCC(=O)CC([O-])N(C)C    67.1
[CH2]C(=O)c1coc(O)c1         [CH2-]C(=O)c1coc(O)c1         46.8
C#CC1CCCC(OP([O])(=O)O)C1    C#CC1CCCC(OP(=O)([O-])O)C1    102.2